## Tautomeric equilibria (calculated, isolated molecules, 298.15 K, machine-learned potential, ±0.4 kcal/mol)

tautomer A          tautomer B          ΔH (A to B) (kcal/mol)  ΔG (A to B) (kcal/mol)  B at equilibrium (%)
C=CCC(CN)N=O        C=CCC(CN)=NO        -17.0                   -16.6                   >99
CS(=O)(=O)CC(O)C=N  CS(=O)(=O)CC(=O)CN  -6.2                    -6.4                    >99
CS(=O)(=O)CC(O)=CN  CS(=O)(=O)CC(=O)CN  -6.0                    -5.8                    >99
CS(=O)(=O)C=C(O)CN  CS(=O)(=O)CC(=O)CN  -4.6                    -4.9                    >99